Computed proton affinities of C=Cc1cccc(C=CCC(C)=O)c1 (isolated molecules, 298.15 K, ±2 kJ/mol)

{"ion_formed": "C=Cc1cccc(C=CCC(C)=[OH+])c1", "atom": "O", "proton_affinity_kj_per_mol": 860}